Bond strengths, computed (gas phase, 298.15 K, machine-learned potential, ±0.02 eV):

**C#CCNS(=O)(=O)c1cccc(N(C)C)c1**

| bond | radicals formed | bond dissociation enthalpy (eV) |
| --- | --- | --- |
| C-H | [C]#CCNS(=O)(=O)c1cccc(N(C)C)c1 + [H] | 5.777 |
| C-C | [C]#C + [CH2]NS(=O)(=O)c1cccc(N(C)C)c1 | 5.117 |
| C-H | C#CCNS(=O)(=O)c1[c]ccc(N(C)C)c1 + [H] | 5.020 |
| C-H | C#CCNS(=O)(=O)c1[c]c(N(C)C)ccc1 + [H] | 4.889 |
| C-H | C#CCNS(=O)(=O)c1c[c]cc(N(C)C)c1 + [H] | 4.884 |
| C-H | C#CCNS(=O)(=O)c1cc[c]c(N(C)C)c1 + [H] | 4.831 |
| N-H | C#CC[N]S(=O)(=O)c1cccc(N(C)C)c1 + [H] | 4.437 |
| C-N | C#CCNS(=O)(=O)c1c[c]ccc1 + C[N]C | 4.161 |
| C-H | C#CCNS(=O)(=O)c1cccc(N([CH2])C)c1 + [H] | 3.918 |
| C-S | C#CCN[S](=O)=O + CN(C)c1c[c]ccc1 | 3.730 |
| C-H | C#C[CH]NS(=O)(=O)c1cccc(N(C)C)c1 + [H] | 3.630 |
| C-N | C#C[CH2] + CN(C)c1cccc(S([NH])(=O)=O)c1 | 3.295 |
| N-S | C#CC[NH] + CN(C)c1cccc([S](=O)=O)c1 | 3.201 |
| C-N | C#CCNS(=O)(=O)c1cccc([N]C)c1 + [CH3] | 3.088 |

**NCc1cc(-c2ccccc2)no1**

| bond | radicals formed | bond dissociation enthalpy (eV) |
| --- | --- | --- |
| C-C | NCc1c[c]no1 + [c]1ccccc1 | 5.339 |
| C-H | NCc1[c]c(-c2ccccc2)no1 + [H] | 5.230 |
| C-H | NCc1cc(-c2cc[c]cc2)no1 + [H] | 4.899 |
| C-H | NCc1cc(-c2c[c]ccc2)no1 + [H] | 4.891 |
| C-H | NCc1cc(-c2[c]cccc2)no1 + [H] | 4.877 |
| C-C | [CH2]N + [c]1cc(-c2ccccc2)no1 | 4.507 |
| N-H | [NH]Cc1cc(-c2ccccc2)no1 + [H] | 4.364 |
| C-H | N[CH]c1cc(-c2ccccc2)no1 + [H] | 3.425 |
| C-N | [NH2] + [CH2]c1cc(-c2ccccc2)no1 | 3.161 |

**FC1CCCC(Cl)N1**

| bond | radicals formed | bond dissociation enthalpy (eV) |
| --- | --- | --- |
| C-F | [F] + ClC1CCC[CH]N1 | 4.883 |
| N-H | FC1CCCC(Cl)[N]1 + [H] | 4.389 |
| C-H | FC1[CH]CCC(Cl)N1 + [H] | 4.366 |
| C-H | FC1C[CH]CC(Cl)N1 + [H] | 4.365 |
| C-H | FC1CC[CH]C(Cl)N1 + [H] | 4.267 |
| C-H | F[C]1CCCC(Cl)N1 + [H] | 4.187 |
| C-H | FC1CCC[C](Cl)N1 + [H] | 4.056 |
| C-Cl | FC1CCC[CH]N1 + [Cl] | 3.531 |

**CCC1CC(c2ccccc2)OC1=O**

| bond | radicals formed | bond dissociation enthalpy (eV) |
| --- | --- | --- |
| C-H | CCC1CC(c2cc[c]cc2)OC1=O + [H] | 4.901 |
| C-H | CCC1CC(c2c[c]ccc2)OC1=O + [H] | 4.891 |
| C-H | CCC1CC(c2[c]cccc2)OC1=O + [H] | 4.871 |
| C-H | [CH2]CC1CC(c2ccccc2)OC1=O + [H] | 4.401 |
| C-C | CCC1C[CH]OC1=O + [c]1ccccc1 | 4.396 |
| C-H | CCC1[CH]C(c2ccccc2)OC1=O + [H] | 4.323 |
| C-H | C[CH]C1CC(c2ccccc2)OC1=O + [H] | 4.293 |
| C-H | CC[C]1CC(c2ccccc2)OC1=O + [H] | 3.977 |
| C-C | [CH3] + [CH2]C1CC(c2ccccc2)OC1=O | 3.922 |
| C-C | [CH2]C + O=C1[CH]CC(c2ccccc2)O1 | 3.681 |
| C-H | CCC1C[C](c2ccccc2)OC1=O + [H] | 3.675 |

**CCc1cccc(N(C)C)c1**

| bond | radicals formed | bond dissociation enthalpy (eV) |
| --- | --- | --- |
| C-H | CCc1[c]ccc(N(C)C)c1 + [H] | 4.926 |
| C-H | CCc1c[c]cc(N(C)C)c1 + [H] | 4.858 |
| C-H | CCc1cc[c]c(N(C)C)c1 + [H] | 4.831 |
| C-H | CCc1[c]c(N(C)C)ccc1 + [H] | 4.816 |
| C-H | [CH2]Cc1cccc(N(C)C)c1 + [H] | 4.408 |
| C-C | [CH2]C + CN(C)c1c[c]ccc1 | 4.407 |
| C-N | CCc1c[c]ccc1 + C[N]C | 4.081 |
| C-H | [CH2]N(C)c1cccc(CC)c1 + [H] | 3.903 |
| C-H | C[CH]c1cccc(N(C)C)c1 + [H] | 3.806 |
| C-C | [CH3] + [CH2]c1cccc(N(C)C)c1 | 3.368 |
| C-N | CCc1cccc([N]C)c1 + [CH3] | 3.014 |

**CCN1CCN(O)CC1**

| bond | radicals formed | bond dissociation enthalpy (eV) |
| --- | --- | --- |
| C-H | [CH2]CN1CCN(O)CC1 + [H] | 4.384 |
| C-H | CCN1C[CH]N(O)CC1 + [H] | 4.182 |
| C-H | CCN1[CH]CN(O)CC1 + [H] | 4.030 |
| C-H | C[CH]N1CCN(O)CC1 + [H] | 4.006 |
| C-C | [CH3] + [CH2]N1CCN(O)CC1 | 3.549 |
| C-N | [CH2]C + ON1CC[N]CC1 | 3.482 |
| O-H | CCN1CCN([O])CC1 + [H] | 3.253 |
| N-O | CCN1CC[N]CC1 + [OH] | 2.751 |

**CC(C)C1C=CC=C1**

| bond | radicals formed | bond dissociation enthalpy (eV) |
| --- | --- | --- |
| C-H | CC(C)C1[C]=CC=C1 + [H] | 5.007 |
| C-H | CC(C)C1C=[C]C=C1 + [H] | 4.992 |
| C-H | [CH2]C(C)C1C=CC=C1 + [H] | 4.401 |
| C-H | C[C](C)C1C=CC=C1 + [H] | 4.199 |
| C-C | [CH3] + C[CH]C1C=CC=C1 | 3.835 |
| C-H | CC(C)[C]1C=CC=C1 + [H] | 3.435 |
| C-C | C[CH]C + [CH]1C=CC=C1 | 2.990 |

**Oc1nc(Br)c[nH]1**

| bond | radicals formed | bond dissociation enthalpy (eV) |
| --- | --- | --- |
| C-H | Oc1nc(Br)[c][nH]1 + [H] | 5.309 |
| C-O | [OH] + Brc1c[nH][c]n1 | 5.197 |
| C-Br | Oc1n[c]c[nH]1 + [Br] | 3.707 |
| N-H | OC1=NC(Br)=C[N]1 + [H] | 3.693 |
| O-H | [O]c1nc(Br)c[nH]1 + [H] | 3.353 |